Geometry and vibrations (computed, isolated molecules, Å, at the energy minimum):

CO[C@](C)(O)[N+](=O)[O-], C3H7NO4

15
CO[C@](C)(O)[N+](=O)[O-] C3H7NO4
H 1.000 -1.481 -1.566
O -0.926 0.056 -1.241
O 0.349 -1.015 0.351
O 0.689 1.968 -0.861
C -0.451 0.054 0.042
H 2.104 -0.449 -0.618
H -2.205 -0.705 0.914
C -1.548 0.148 1.064
H -2.114 1.064 0.914
H -1.130 0.122 2.064
H 1.908 -2.160 -0.196
C 1.399 -1.282 -0.574
H -0.431 0.731 -1.730
N 0.458 1.344 0.170
O 0.898 1.606 1.267

Vibrational wavenumbers, cm⁻¹: 35, 99, 178, 222, 260, 269, 319, 380, 417, 470, 510, 579, 635, 736, 849, 862, 985, 1076, 1114, 1187, 1215, 1256, 1294, 1376, 1397, 1441, 1479, 1492, 1496, 1508, 1520, 1628, 3035, 3075, 3122, 3162, 3175, 3182, 3673
Zero-point energy: 72.5 kcal/mol
Entropy at 298.15 K (vibrations below 60 cm^-1 counted as 60): 378.0 J/(mol K)
Rotational constants (GHz): 2.504, 2.033, 1.823

CO[C@](C)(O)[Si](C)(C)C, C6H16O2Si

25
CO[C@](C)(O)[Si](C)(C)C C6H16O2Si
C -0.975 0.132 -2.221
H 1.924 -2.696 0.506
C 0.251 -0.707 0.433
H -1.470 0.915 -2.797
O 1.472 -0.825 -0.283
H -2.929 1.686 -0.151
H -0.031 -0.106 -2.712
H 0.523 2.597 0.580
C 0.460 -0.452 1.913
C 2.407 -1.753 0.248
C 0.358 2.247 -0.440
H -2.168 1.379 1.407
O -0.479 -1.932 0.364
H 1.330 2.060 -0.895
Si -0.682 0.700 -0.465
H 0.908 -1.320 2.394
H -0.640 -2.117 -0.566
H -1.617 -0.750 -2.264
H -0.498 -0.263 2.393
H 3.143 -1.928 -0.532
C -2.311 0.978 0.403
H 2.911 -1.351 1.128
H -2.865 0.042 0.490
H -0.129 3.052 -0.992
H 1.106 0.412 2.059

Vibrational wavenumbers, cm⁻¹: 43, 106, 117, 143, 157, 158, 164, 187, 188, 196, 205, 241, 269, 300, 336, 373, 390, 427, 511, 630, 681, 692, 702, 703, 762, 767, 852, 866, 867, 885, 929, 1044, 1088, 1130, 1179, 1196, 1232, 1285, 1286, 1293, 1343, 1410, 1458, 1462, 1463, 1466, 1468, 1473, 1480, 1489, 1501, 1512, 1523, 3026, 3026, 3029, 3030, 3045, 3099, 3102, 3109, 3111, 3116, 3120, 3123, 3124, 3134, 3140, 3809
Zero-point energy: 134.1 kcal/mol
Entropy at 298.15 K (vibrations below 60 cm^-1 counted as 60): 476.1 J/(mol K)
Rotational constants (GHz): 1.799, 0.986, 0.949

CO[C@](C)(O)c1ccc(C#N)cc1, C10H11NO2

24
CO[C@](C)(O)c1ccc(C#N)cc1 C10H11NO2
C -1.604 -0.507 1.634
H -1.802 -0.707 2.677
O 2.206 0.610 0.236
C 1.836 1.971 0.415
H 0.849 2.057 0.871
C -2.670 -0.329 0.749
N -5.110 -0.488 1.613
C -0.304 -0.422 1.164
C -4.020 -0.416 1.228
H 1.840 2.506 -0.533
H 2.579 2.398 1.081
H -3.257 0.075 -1.273
H 1.974 -1.960 0.273
H 0.527 -0.545 1.844
O 1.387 0.488 -1.933
C -1.119 0.022 -1.059
C 1.390 -0.110 -0.658
H -0.922 0.232 -2.098
H 1.414 -2.121 -1.403
H 2.278 0.408 -2.283
C -2.426 -0.064 -0.597
C 1.987 -1.504 -0.714
H 3.021 -1.438 -1.052
C -0.052 -0.156 -0.183

Vibrational wavenumbers, cm⁻¹: 43, 66, 96, 124, 155, 201, 228, 254, 263, 300, 321, 349, 399, 409, 471, 485, 524, 556, 557, 616, 652, 659, 751, 796, 859, 863, 892, 952, 985, 1000, 1040, 1074, 1100, 1123, 1165, 1183, 1189, 1201, 1214, 1220, 1242, 1316, 1334, 1399, 1412, 1435, 1474, 1489, 1499, 1502, 1524, 1547, 1613, 1662, 2280, 3036, 3047, 3109, 3132, 3152, 3156, 3192, 3204, 3211, 3228, 3823
Zero-point energy: 120.6 kcal/mol
Entropy at 298.15 K (vibrations below 60 cm^-1 counted as 60): 460.0 J/(mol K)
Rotational constants (GHz): 1.944, 0.428, 0.411

CO[C@](C)(O)c1ccc(C(F)(F)F)cc1, C10H11F3O2

26
CO[C@](C)(O)c1ccc(C(F)(F)F)cc1 C10H11F3O2
C 1.231 0.161 -0.661
H -1.766 0.324 0.899
C -1.072 -2.738 0.351
H -0.576 -2.248 -2.700
H -0.420 -3.405 -0.210
C 2.123 2.528 2.145
F 2.651 1.839 3.169
H -1.834 -3.316 0.863
H -2.468 -0.882 -2.778
H -0.488 1.873 2.346
H -0.478 -2.191 1.084
C 1.333 1.640 1.233
H -1.325 0.483 -2.778
H 1.708 -0.322 -1.500
F 1.370 3.495 2.680
C -0.010 1.393 1.504
O -0.048 -1.750 -2.071
C -1.892 -0.201 -2.151
C -0.726 0.531 0.689
C -0.110 -0.093 -0.397
H -2.584 0.366 -1.533
O -1.768 -1.852 -0.515
F 3.142 3.119 1.512
H 2.995 1.224 -0.053
C 1.954 1.026 0.153
C -0.943 -1.004 -1.281

Vibrational wavenumbers, cm⁻¹: 3, 42, 60, 95, 130, 149, 195, 229, 241, 262, 275, 292, 342, 395, 404, 413, 424, 451, 497, 515, 586, 590, 621, 631, 643, 725, 764, 796, 861, 866, 891, 952, 985, 1001, 1037, 1074, 1092, 1102, 1122, 1164, 1177, 1185, 1192, 1204, 1206, 1215, 1242, 1333, 1339, 1359, 1399, 1412, 1440, 1475, 1488, 1499, 1502, 1523, 1559, 1630, 1670, 3036, 3047, 3108, 3132, 3152, 3153, 3192, 3207, 3213, 3229, 3823
Zero-point energy: 124.7 kcal/mol
Entropy at 298.15 K (vibrations below 60 cm^-1 counted as 60): 498.0 J/(mol K)
Rotational constants (GHz): 1.450, 0.281, 0.274